Conformers, computed (isolated molecules, atoms numbered as in the SMILES, hydrogens last, ±0.1 kcal/mol)

C#CCSC1(NN)OCCCO1

conformer,shape,energy above the lowest (kcal/mol)
1,C2-C3-S4-C5 178°; C3-S4-C5-N6 68°; S4-C5-N6-N7 174°; C5-N6-N7-H17 82°; S4 on C5 axial; N6 on C5 equatorial,0.00
2,C2-C3-S4-C5 99°; C3-S4-C5-N6 -62°; S4-C5-N6-N7 -172°; C5-N6-N7-H17 35°; S4 on C5 axial; N6 on C5 equatorial,0.83
3,C2-C3-S4-C5 96°; C3-S4-C5-N6 71°; S4-C5-N6-N7 174°; C5-N6-N7-H17 -85°; S4 on C5 axial; N6 on C5 equatorial,2.74
4,C2-C3-S4-C5 179°; C3-S4-C5-N6 58°; S4-C5-N6-N7 71°; C5-N6-N7-H17 29°,3.38
5,C2-C3-S4-C5 -87°; C3-S4-C5-N6 -80°; S4-C5-N6-N7 -173°; C5-N6-N7-H17 36°,3.68

C#CCS[C@@H]1CC[C@@H](Cc2nncs2)[C@@H]1B(O)O

conformer,shape,energy above the lowest (kcal/mol)
1,C2-C3-S4-C5 -64°; C3-S4-C5-C6 -105°; C7-C8-C9-C10 55°; C8-C9-C10-N11 84°; C8-C15-B16-O17 -155°,0.00
2,C2-C3-S4-C5 -59°; C3-S4-C5-C6 -72°; C7-C8-C9-C10 -178°; C8-C9-C10-N11 -85°; C8-C15-B16-O17 167°,2.44
3,C2-C3-S4-C5 -62°; C3-S4-C5-C6 -76°; C7-C8-C9-C10 -65°; C8-C9-C10-N11 -89°; C8-C15-B16-O17 174°,4.62
4,C2-C3-S4-C5 -69°; C3-S4-C5-C6 -154°; C7-C8-C9-C10 62°; C8-C9-C10-N11 -89°; C8-C15-B16-O17 119°,4.83

C#CCS[C@@H]1CC[C@@H](Cc2nncs2)[C@H]1B(O)O

conformer,shape,energy above the lowest (kcal/mol)
1,C2-C3-S4-C5 -179°; C3-S4-C5-C6 -69°; C7-C8-C9-C10 -179°; C8-C9-C10-N11 -85°; C8-C15-B16-O17 102°; hydrogen bond O18-H···N11 1.88 Å,0.00
2,C2-C3-S4-C5 -61°; C3-S4-C5-C6 -73°; C7-C8-C9-C10 -62°; C8-C9-C10-N11 107°; C8-C15-B16-O17 -24°,1.13
3,C2-C3-S4-C5 -61°; C3-S4-C5-C6 -72°; C7-C8-C9-C10 179°; C8-C9-C10-N11 74°; C8-C15-B16-O17 146°,4.25
4,C2-C3-S4-C5 -177°; C3-S4-C5-C6 -72°; C7-C8-C9-C10 -177°; C8-C9-C10-N11 -134°; C8-C15-B16-O17 70°,6.10
5,C2-C3-S4-C5 -177°; C3-S4-C5-C6 -72°; C7-C8-C9-C10 -177°; C8-C9-C10-N11 -124°; C8-C15-B16-O17 -103°,6.70